Reaction enthalpies from bond strengths, calculated (gas phase, 298.15 K, bond dissociation enthalpies in kJ/mol, ±2 kJ/mol):

NC(=O)N1CCOC(C(=O)O)C1 + bromine, BrBr → NC(=O)N1CCOC(Br)C1 + O=C(O)Br; broken C-C in NC(=O)N1CCOC(C(=O)O)C1 372.5, Br-Br in bromine, BrBr 192.5; formed C-Br in NC(=O)N1CCOC(Br)C1 298.6, C-Br in O=C(O)Br 287.7; ΔH 565.0 - 586.3 = -21.3 kJ/mol